Conformers (calculated, isolated molecules, atoms numbered as in the SMILES, hydrogens last, from a machine-learned potential, ±0.4 kJ/mol)

C/C=N/C(=O)Cc1ccc(C)cc1

conformer: shape, relative energy (kJ/mol)
1: C2-N3-C4-O5 73°; N3-C4-C6-C7 72°; C4-C6-C7-C8 -106°, 0.00
2: C2-N3-C4-O5 71°; N3-C4-C6-C7 75°; C4-C6-C7-C8 76°, 0.02
3: C2-N3-C4-O5 69°; N3-C4-C6-C7 71°; C4-C6-C7-C8 73°, 0.02
4: C2-N3-C4-O5 64°; N3-C4-C6-C7 67°; C4-C6-C7-C8 -100°, 0.15
5: C2-N3-C4-O5 69°; N3-C4-C6-C7 69°; C4-C6-C7-C8 75°, 0.22

C/C=N\C(=O)Cc1ccc(F)cc1

1: C2-N3-C4-O5 78°; N3-C4-C6-C7 74°; C4-C6-C7-C8 -95°, 0.00
2: C2-N3-C4-O5 -69°; N3-C4-C6-C7 83°; C4-C6-C7-C8 81°, 9.49

CCC(=O)/N=C/C(=O)OC

1: C1-C2-C3-O4 5°; C2-C3-N5-C6 124°; N5-C6-C7-O8 179°; C6-C7-O9-C10 -180°, 0.00
2: C1-C2-C3-O4 -8°; C2-C3-N5-C6 -126°; N5-C6-C7-O8 -2°; C6-C7-O9-C10 -180°, 2.35
3: C1-C2-C3-O4 134°; C2-C3-N5-C6 126°; N5-C6-C7-O8 -179°; C6-C7-O9-C10 -180°, 3.55
4: C1-C2-C3-O4 95°; C2-C3-N5-C6 -129°; N5-C6-C7-O8 179°; C6-C7-O9-C10 179°, 3.98

CCC(=O)/N=C\C(=O)OC

1: C1-C2-C3-O4 -18°; C2-C3-N5-C6 -99°; N5-C6-C7-O8 15°; C6-C7-O9-C10 179°, 0.00
2: C1-C2-C3-O4 15°; C2-C3-N5-C6 103°; N5-C6-C7-O8 159°; C6-C7-O9-C10 177°, 3.90
3: C1-C2-C3-O4 157°; C2-C3-N5-C6 107°; N5-C6-C7-O8 -18°; C6-C7-O9-C10 -179°, 4.83
4: C1-C2-C3-O4 78°; C2-C3-N5-C6 -102°; N5-C6-C7-O8 17°; C6-C7-O9-C10 178°, 5.36